Calculated forces (eV/Å, ±0.009) and positions (Å), a distorted molecule. Atoms in the order of the SMILES, hydrogens last

CC(=O)O[C@@H](CO)Cc1ccccc1:

Energy above the relaxed shape: 7.42 eV

C1: force (4.17, 1.42, 6.19); at (0.36, -3.69, -2.61)
C2: force (-15.92, -23.12, 6.49); at (0.46, -2.18, -2.06)
O3: force (19.07, 22.35, -10.72); at (1.06, -1.44, -2.41)
O4: force (-3.53, 1.54, 4.13); at (-0.48, -2.04, -1.19)
C5: force (-0.29, 0.29, -1.09); at (-0.56, -0.63, -0.58)
C6: force (0.36, 2.59, -6.94); at (-1.96, -0.48, 0.11)
O7: force (-7.57, 17.89, 8.33); at (-2.28, -1.47, 0.89)
C8: force (0.53, 1.78, -0.44); at (0.54, -0.51, 0.46)
C9: force (-1.04, -0.23, 2.28); at (0.60, 0.99, 0.90)
C10: force (0.81, 1.97, -0.44); at (-0.03, 1.40, 2.17)
C11: force (2.10, -5.06, -6.54); at (0.04, 2.81, 2.59)
C12: force (-1.55, 2.83, 5.50); at (0.66, 3.69, 1.66)
C13: force (1.50, -6.16, -4.39); at (1.23, 3.41, 0.54)
C14: force (1.34, 0.92, -2.07); at (1.20, 1.97, 0.15)
H15: force (-4.68, -1.07, -1.22); at (-0.60, -3.79, -2.79)
H16: force (-0.60, 0.83, -2.68); at (0.62, -4.28, -1.59)
H17: force (1.02, -0.31, -1.27); at (1.02, -3.90, -3.38)
H18: force (-0.28, -1.31, 2.08); at (-0.43, 0.11, -1.49)
H19: force (0.46, -2.96, 0.16); at (-2.15, 0.67, 0.41)
H20: force (0.22, 0.92, 1.17); at (-2.58, -0.63, -0.86)
H21: force (6.77, -19.31, -4.53); at (-2.05, -2.18, 0.76)
H22: force (0.29, 0.02, 0.26); at (1.47, -0.80, -0.02)
H23: force (-0.01, -0.07, 0.13); at (0.33, -1.15, 1.31)
H24: force (0.24, 0.35, -0.43); at (-0.51, 0.66, 2.82)
H25: force (-1.89, 1.62, 3.98); at (-0.42, 3.05, 3.42)
H26: force (-0.41, 0.42, 0.06); at (0.82, 4.69, 2.03)
H27: force (0.07, 1.18, 0.11); at (1.81, 3.97, -0.16)
H28: force (-1.17, 0.69, 1.87); at (1.76, 1.66, -0.82)